# Reaction energies (calculated, isolated molecules, 298.15 K, ±0.03 eV)

reaction: type; reaction enthalpy (eV)
- C#CC1CCC(N)CC1 + methane (C) = acetylene (C#C) + CC1CCC(N)CC1: exchange of groups with methane; 0.294
- ethynylcyclohexane (C#CC1CCCCC1) + chlorine (ClCl) = C#CC1CCCC(Cl)C1 + hydrogen chloride (Cl): chlorination of a saturated carbon; -1.383